**Tautomers (computed, gas phase, 298.15 K, ±1.7 kJ/mol)**

tautomer A,tautomer B,ΔH (A to B) (kJ/mol),ΔG (A to B) (kJ/mol),B at equilibrium (%)
CC(O)=CCCCCN,CC(=O)CCCCCN,-49,-46,>99
C=C(O)CCCCCN,CC(=O)CCCCCN,-46,-53,>99
C#CC=C(O)OCC#C,C#CCOC(=O)CC#C,-73,-75,>99
NCc1ccn[nH]1,NCc1cc[nH]n1,4,3,23
C=C(O)CCC(C)(N)O,CC(=O)CCC(C)(N)O,-54,-58,>99
CC(O)=CCC(C)(N)O,CC(=O)CCC(C)(N)O,-37,-40,>99
C#CC1=NCC(=S)C=C1,C#Cc1ccc(S)cn1,-106,-106,>99
CC(C)(C)NC(=N)O,CC(C)(C)NC(N)=O,-69,-68,>99
CC(C)(C)N=C(N)O,CC(C)(C)NC(N)=O,-72,-73,>99
C=C(O)ONC=[N+]([O-])O,CC(=O)ONC[N+](=O)[O-],-165,-169,>99
CC(=O)ONC=[N+]([O-])O,CC(=O)ONC[N+](=O)[O-],-64,-62,>99
C=C(O)ONC[N+](=O)[O-],CC(=O)ONC[N+](=O)[O-],-111,-113,>99
C=C(O)OOCC(C)C,CC(=O)OOCC(C)C,-105,-104,>99